**Calculated reaction enthalpies from bond strengths (gas phase, 298.15 K, bond dissociation enthalpies in kJ/mol, machine-learned potential, ±2 kJ/mol)**

O=C(CO)ON=CF + hydrogen ([H][H]) → O=CON=CF + methanol (CO): ΔH -6.7 kJ/mol
  broken: C-C in O=C(CO)ON=CF 374.0, H-H in hydrogen ([H][H]) 435.4
  formed: C-H in O=CON=CF 414.5, C-H in methanol (CO) 401.6

CC(C)(C)CC(=O)OCBr + methane (C) → CCC(C)(C)C + O=COCBr: ΔH 55.1 kJ/mol
  broken: C-C in CC(C)(C)CC(=O)OCBr 400.0, C-H in methane (C) 438.0
  formed: C-C in CCC(C)(C)C 373.2, C-H in O=COCBr 409.7